Calculated forces (kcal/mol/Å, ±0.2) and positions (Å), a distorted molecule. Atoms in the order of the SMILES, hydrogens last

C=C(C)CC(=O)O/N=C\OC(F)(F)F

Energy above the relaxed shape: 42.8 kcal/mol

atom Fx Fy Fz x y z
C1 -203.7 59.1 -103.0 1.031 -0.272 2.526
C2 125.4 -36.9 58.0 0.276 0.876 2.147
C3 -129.3 0.5 -85.4 0.959 2.258 2.414
C4 1.9 15.4 -6.1 -1.046 0.827 1.527
C5 -57.7 75.9 13.2 -0.873 1.202 0.059
O6 24.6 -66.5 5.5 -1.025 2.367 -0.321
O7 18.9 2.4 -23.7 -0.786 0.080 -0.682
N8 -22.0 81.0 42.9 -0.549 0.417 -2.051
C9 10.6 -63.0 2.4 -0.351 -0.571 -2.731
O10 2.4 -82.8 34.3 -0.275 -1.786 -2.234
C11 32.4 45.9 -13.7 -0.041 -2.881 -3.062
F12 -13.1 1.6 -13.1 -0.948 -2.978 -3.997
F13 3.9 -14.2 16.6 -0.036 -3.948 -2.353
F14 -30.6 -2.3 20.1 1.175 -2.747 -3.706
H15 13.9 -12.2 10.6 0.497 -1.168 2.236
H16 125.7 4.2 60.7 1.885 -0.226 2.956
H17 4.6 10.7 -0.9 0.289 2.764 3.106
H18 -2.6 -14.8 39.6 0.957 2.829 1.404
H19 91.2 -13.2 36.7 1.890 2.245 2.748
H20 -8.9 -15.5 0.5 -1.441 -0.161 1.610
H21 2.4 -7.1 -17.6 -1.689 1.553 2.062
H22 9.9 31.8 -77.8 -0.172 -0.632 -3.720